## Bonds broken and formed, calculated (isolated molecules, 298.15 K, bond dissociation enthalpies in kJ/mol, machine-learned potential, ±2 kJ/mol)

CP(C)CCCS(C)=O + OO -> CS(=O)CCO + CP(C)CO; broken C-C in CP(C)CCCS(C)=O 345.8, O-O in OO 209.5; formed C-O in CS(=O)CCO 397.8, C-O in CP(C)CO 363.3; ΔH 555.3 - 761.1 = -205.8 kJ/mol

CS(=O)(=O)CCCC(=O)OO + OO -> CS(=O)(=O)CO + O=C(CCO)OO; broken C-C in CS(=O)(=O)CCCC(=O)OO 388.7, O-O in OO 209.5; formed C-O in CS(=O)(=O)CO 406.3, C-O in O=C(CCO)OO 401.4; ΔH 598.2 - 807.7 = -209.5 kJ/mol

CS(=O)(=O)CCCC=[N+]=[N-] + N -> [N-]=[N+]=CCN + CCS(C)(=O)=O; broken C-C in CS(=O)(=O)CCCC=[N+]=[N-] 296.2, N-H in N 448.6; formed C-N in [N-]=[N+]=CCN 283.6, C-H in CCS(C)(=O)=O 422.7; ΔH 744.8 - 706.3 = 38.5 kJ/mol

CS(=O)(=O)CCCCC#N + OO -> CS(=O)(=O)CCCC(O)C#N + O; broken C-H in CS(=O)(=O)CCCCC#N 390.3, O-O in OO 209.5; formed C-O in CS(=O)(=O)CCCC(O)C#N 354.6, H-O in O 496.4; ΔH 599.8 - 851.0 = -251.2 kJ/mol

CS(=O)(=O)CCCCCl + C -> CC(CCCCl)S(C)(=O)=O + [H][H]; broken C-H in CS(=O)(=O)CCCCCl 418.6, C-H in C 438.0; formed C-C in CC(CCCCl)S(C)(=O)=O 372.6, H-H in [H][H] 435.4; ΔH 856.6 - 808.0 = 48.6 kJ/mol

CS(=O)(=O)CCCCO + OO -> OCCCCO + CS(=O)(=O)O; broken C-S in CS(=O)(=O)CCCCO 313.1, O-O in OO 209.5; formed C-O in OCCCCO 401.5, S-O in CS(=O)(=O)O 378.3; ΔH 522.6 - 779.8 = -257.2 kJ/mol

CS(=O)(=O)CCCCc1ccccc1 + Cl -> CS(=O)(=O)CCCl + CCc1ccccc1; broken C-C in CS(=O)(=O)CCCCc1ccccc1 375.0, Cl-H in Cl 431.1; formed C-Cl in CS(=O)(=O)CCCl 344.5, C-H in CCc1ccccc1 425.8; ΔH 806.1 - 770.3 = 35.8 kJ/mol